# Computed bond lengths and angles (isolated molecules, atoms numbered as in the SMILES, hydrogens last)

## O=C[C@H](CCO)Cc1ccc(Cl)cc1

bond	length (Å)
O1=C2	1.207
C2-C3	1.508
C3-C4	1.519
C4-C5	1.520
C5-O6	1.423
C3-C7	1.541
C7-C8	1.504
C8:C9	1.396
C9:C10	1.388
C10:C11	1.389
C11-Cl12	1.731
C11:C13	1.387
C13:C14	1.391
C14:C8	1.393
C2-H15	1.107
C3-H16	1.096
C4-H17	1.092
C4-H18	1.093
C5-H19	1.093
C5-H20	1.087
O6-H21	0.959
C7-H22	1.092
C7-H23	1.093
C9-H24	1.083
C10-H25	1.080
C13-H26	1.080
C14-H27	1.082

angle	value (degrees)
O1-C2-C3	125.0
C2-C3-C4	112.3
C2-C3-C7	107.7
C4-C3-C7	113.2
C3-C4-C5	112.6
C4-C5-O6	112.1
C3-C7-C8	112.4
C7-C8-C9	120.4
C7-C8-C14	121.2
C9-C8-C14	118.4
C8-C9-C10	121.2
C9-C10-C11	119.1
C10-C11-Cl12	119.5
C10-C11-C13	121.0

## C[S@](=O)[C@@H](N)C(=O)NCc1ccc(N)cc1

bond	length (Å)
C1-S2	1.795
S2=O3	1.496
S2-C4	1.853
C4-N5	1.433
C4-C6	1.528
C6=O7	1.223
C6-N8	1.347
N8-C9	1.460
C9-C10	1.506
C10:C11	1.393
C11:C12	1.389
C12:C13	1.396
C13-N14	1.396
C13:C15	1.397
C15:C16	1.387
C16:C10	1.395
C1-H17	1.087
C1-H18	1.089
C1-H19	1.088
C4-H20	1.091
N5-H21	1.015
N5-H22	1.007
N8-H23	1.018
C9-H24	1.087
C9-H25	1.089
C11-H26	1.082
C12-H27	1.083
N14-H28	1.006
N14-H29	1.006
C15-H30	1.082
C16-H31	1.083

angle	value (degrees)
C1-S2-O3	107.2
C1-S2-C4	97.4
O3-S2-C4	107.0
S2-C4-N5	107.7
S2-C4-C6	111.0
N5-C4-C6	111.2
C4-C6-O7	120.3
C4-C6-N8	114.9
O7-C6-N8	124.8
C6-N8-C9	119.6
N8-C9-C10	111.8
C9-C10-C11	121.1
C9-C10-C16	120.5
C11-C10-C16	118.3

## C=C[C@@]1(C)C[C@](Cl)(C(=O)N(C)[C@]2([Si](C)(C)C)CCC[C@@H](Cl)CO2)C1

bond	length (Å)
C1=C2	1.332
C2-C3	1.495
C3-C4	1.526
C3-C5	1.549
C5-C6	1.536
C6-Cl7	1.795
C6-C8	1.531
C8=O9	1.229
C8-N10	1.347
N10-C11	1.458
N10-C12	1.496
C12-Si13	1.949
Si13-C14	1.866
Si13-C15	1.865
Si13-C16	1.877
C12-C17	1.530
C17-C18	1.530
C18-C19	1.526
C19-C20	1.516
C20-Cl21	1.797
C20-C22	1.523
C22-O23	1.414
C6-C24	1.547
C24-C3	1.556
O23-C12	1.433
C1-H25	1.081
C1-H26	1.080
C2-H27	1.087
C4-H28	1.091
C4-H29	1.090
C4-H30	1.090
C5-H31	1.087
C5-H32	1.086
C11-H33	1.081
C11-H34	1.088
C11-H35	1.087
C14-H36	1.092
C14-H37	1.092
C14-H38	1.087
C15-H39	1.088
C15-H40	1.092
C15-H41	1.092
C16-H42	1.090
C16-H43	1.092
C16-H44	1.091
C17-H45	1.094
C17-H46	1.089
C18-H47	1.091
C18-H48	1.093
C19-H49	1.090
C19-H50	1.093
C20-H51	1.089
C22-H52	1.088
C22-H53	1.091
C24-H54	1.089
C24-H55	1.089

angle	value (degrees)
C1-C2-C3	126.1
C2-C3-C4	109.9
C2-C3-C5	117.9
C2-C3-C24	114.9
C4-C3-C5	112.8
C4-C3-C24	111.5
C5-C3-C24	88.4
C3-C5-C6	89.2
C5-C6-Cl7	113.8
C5-C6-C8	112.6
C5-C6-C24	89.2
Cl7-C6-C8	107.6
Cl7-C6-C24	116.6
C8-C6-C24	116.3

## C=C[C@@]1(C)C[C@@](Cl)(C(=O)N(C)[C@]2([Si](C)(C)C)CCC[C@H](Cl)CO2)C1

bond	length (Å)
C1=C2	1.332
C2-C3	1.500
C3-C4	1.521
C3-C5	1.549
C5-C6	1.538
C6-Cl7	1.796
C6-C8	1.537
C8=O9	1.224
C8-N10	1.357
N10-C11	1.461
N10-C12	1.507
C12-Si13	1.932
Si13-C14	1.869
Si13-C15	1.862
Si13-C16	1.869
C12-C17	1.541
C17-C18	1.533
C18-C19	1.528
C19-C20	1.513
C20-Cl21	1.796
C20-C22	1.516
C22-O23	1.425
C6-C24	1.552
C24-C3	1.560
O23-C12	1.419
C1-H25	1.080
C1-H26	1.081
C2-H27	1.088
C4-H28	1.091
C4-H29	1.090
C4-H30	1.090
C5-H31	1.087
C5-H32	1.084
C11-H33	1.085
C11-H34	1.082
C11-H35	1.088
C14-H36	1.090
C14-H37	1.091
C14-H38	1.092
C15-H39	1.090
C15-H40	1.089
C15-H41	1.093
C16-H42	1.090
C16-H43	1.090
C16-H44	1.092
C17-H45	1.094
C17-H46	1.086
C18-H47	1.091
C18-H48	1.090
C19-H49	1.093
C19-H50	1.090
C20-H51	1.089
C22-H52	1.093
C22-H53	1.089
C24-H54	1.090
C24-H55	1.089

angle	value (degrees)
C1-C2-C3	127.5
C2-C3-C4	110.0
C2-C3-C5	116.6
C2-C3-C24	111.9
C4-C3-C5	114.3
C4-C3-C24	113.8
C5-C3-C24	89.0
C3-C5-C6	90.5
C5-C6-Cl7	112.7
C5-C6-C8	113.1
C5-C6-C24	89.6
Cl7-C6-C8	109.0
Cl7-C6-C24	115.2
C8-C6-C24	116.1